## Computed bonds broken and formed (isolated molecules, 298.15 K, bond dissociation enthalpies in kJ/mol, ±1.9 kJ/mol)

N=C(CCO)C1CO1 + [H][H] → N=CCCO + C1CO1: ΔH -1.4 kJ/mol
  broken: C-C in N=C(CCO)C1CO1 400.2, H-H in [H][H] 435.4
  formed: C-H in N=CCCO 402.2, C-H in C1CO1 434.8